## Calculated electron affinities of radicals (isolated molecules, 298.15 K, from a machine-learned potential, ±0.5 kcal/mol)

radical: anion, electron affinity (kcal/mol)
COC(=O)[CH]CS(C)=O: COC(=O)[CH-]CS(C)=O, 52.5
COC(=O)C[CH]S(C)=O: COC(=O)C[CH-]S(C)=O, 40.6
[CH2]S(=O)CCC(=O)OC: [CH2-]S(=O)CCC(=O)OC, 42.6
COC(=O)[CH]C[SiH3]: COC(=O)[CH-]C[SiH3], 37.9
COC(=O)[CH]Cc1ccc(C#N)cc1: COC(=O)[CH-]Cc1ccc(C#N)cc1, 49.7